Calculated vibrations (isolated molecules, harmonic)

CC(=O)Nc1cccc(NC(=O)CC#N)c1, C11H11N3O2:

Harmonic vibrations (cm^-1): 18, 23, 37, 64, 78, 79, 91, 118, 195, 253, 260, 280, 332, 345, 349, 408, 458, 506, 531, 536, 548, 552, 608, 630, 649, 666, 702, 703, 796, 826, 896, 909, 924, 946, 949, 989, 997, 1011, 1016, 1042, 1058, 1118, 1189, 1200, 1233, 1259, 1276, 1286, 1312, 1340, 1368, 1407, 1449, 1458, 1479, 1498, 1522, 1578, 1595, 1656, 1665, 1756, 1762, 2296, 3058, 3085, 3133, 3139, 3155, 3178, 3203, 3229, 3263, 3596, 3641
Zero-point energy: 548.8 kJ/mol
Entropy at 298.15 K (vibrations below 60 cm^-1 counted as 60): 530.6 J/(mol K)
Rotational constants (GHz): 1.315, 0.228, 0.195

O[C@@H](c1cccnc1)c1cccc2ncccc12, C15H12N2O:

Harmonic vibrations (cm^-1): 31, 41, 54, 124, 165, 177, 191, 231, 287, 298, 330, 394, 408, 419, 461, 463, 478, 519, 538, 583, 611, 630, 676, 694, 718, 730, 759, 804, 818, 828, 840, 867, 910, 934, 953, 973, 980, 997, 1002, 1010, 1030, 1040, 1052, 1065, 1080, 1100, 1138, 1169, 1175, 1203, 1216, 1227, 1252, 1253, 1270, 1277, 1336, 1363, 1378, 1403, 1405, 1433, 1450, 1456, 1504, 1516, 1542, 1618, 1620, 1640, 1644, 1660, 2995, 3163, 3164, 3170, 3176, 3196, 3201, 3202, 3213, 3218, 3226, 3836
Zero-point energy: 623.3 kJ/mol
Entropy at 298.15 K (vibrations below 60 cm^-1 counted as 60): 487.5 J/(mol K)
Rotational constants (GHz): 0.727, 0.318, 0.283

NC[C@@H]1CCC(=O)[C@@H](C=O)C1, C8H13NO2:

Harmonic vibrations (cm^-1): 47, 87, 96, 106, 177, 208, 234, 253, 286, 347, 405, 432, 460, 494, 534, 679, 716, 756, 802, 841, 864, 882, 915, 950, 979, 988, 1063, 1071, 1098, 1127, 1146, 1161, 1177, 1208, 1254, 1277, 1300, 1319, 1322, 1350, 1360, 1380, 1396, 1408, 1411, 1414, 1469, 1483, 1494, 1506, 1666, 1754, 1785, 2945, 3011, 3013, 3022, 3024, 3032, 3049, 3071, 3081, 3090, 3117, 3506, 3592
Zero-point energy: 541.3 kJ/mol
Entropy at 298.15 K (vibrations below 60 cm^-1 counted as 60): 433.8 J/(mol K)
Rotational constants (GHz): 1.619, 0.828, 0.634

NC[C@@H]1CCC(=O)[C@H](C=O)C1, C8H13NO2:

Harmonic vibrations (cm^-1): 62, 72, 94, 130, 160, 195, 237, 249, 287, 344, 381, 406, 460, 515, 555, 654, 702, 756, 810, 837, 876, 891, 939, 977, 986, 1008, 1050, 1075, 1093, 1115, 1130, 1161, 1180, 1191, 1253, 1276, 1278, 1316, 1323, 1341, 1347, 1369, 1394, 1406, 1420, 1431, 1475, 1493, 1509, 1517, 1661, 1766, 1777, 2977, 2980, 2987, 2993, 3022, 3032, 3038, 3062, 3094, 3114, 3120, 3506, 3592
Zero-point energy: 541.0 kJ/mol
Entropy at 298.15 K (vibrations below 60 cm^-1 counted as 60): 436.2 J/(mol K)
Rotational constants (GHz): 1.786, 0.719, 0.542